Distorted molecules, calculated positions (pm) and forces (nN, ±0.014). Atoms in the order of the SMILES, hydrogens last

NCC(=C=O)CCc1ccccc1

Energy above the relaxed shape: 24 zJ

Positions:
N1 176.6 107.0 -93.9
C2 249.8 -13.3 -56.6
C3 168.9 -120.5 14.8
C4 194.8 -145.1 141.0
O5 217.3 -165.9 253.7
C6 55.4 -192.1 -55.5
C7 -81.2 -174.9 12.5
C8 -122.3 -30.6 19.6
C9 -101.8 44.5 135.2
C10 -131.5 180.4 138.1
C11 -182.1 243.2 24.8
C12 -204.1 168.9 -90.9
C13 -174.6 33.1 -93.0
H14 130.7 145.9 -12.5
H15 102.2 84.2 -158.6
H16 291.7 -56.2 -147.7
H17 334.2 16.0 5.9
H18 77.2 -298.5 -66.0
H19 49.8 -151.4 -156.8
H20 -155.6 -232.3 -43.2
H21 -76.8 -217.1 113.1
H22 -61.9 -3.8 223.6
H23 -115.1 237.1 228.6
H24 -205.0 348.8 26.8
H25 -241.3 212.9 -172.1
H26 -192.1 -24.2 -183.3

Forces:
N1 0.030 -0.034 -0.041
C2 -0.004 0.016 0.071
C3 -0.019 0.001 -0.058
C4 0.000 0.013 -0.004
O5 0.012 -0.006 0.044
C6 0.036 0.000 -0.041
C7 0.000 0.004 0.020
C8 -0.023 -0.024 -0.055
C9 0.015 -0.015 0.060
C10 -0.021 0.037 -0.008
C11 0.056 -0.103 0.064
C12 2.200 -2.597 4.849
C13 0.049 -0.010 0.136
H14 -0.024 0.022 0.040
H15 -0.001 0.008 -0.003
H16 0.005 -0.012 -0.021
H17 -0.011 -0.010 -0.020
H18 -0.004 -0.002 -0.005
H19 0.003 -0.006 0.033
H20 0.002 0.002 0.008
H21 -0.004 -0.011 -0.009
H22 -0.004 0.019 -0.029
H23 0.013 -0.004 0.014
H24 -0.003 -0.002 -0.010
H25 -2.303 2.725 -5.022
H26 -0.004 -0.011 -0.018

FCc1ccncc1

Energy above the relaxed shape: 981 zJ

Positions:
F1 -22.0 51.1 284.3
C2 -113.5 -7.6 172.5
C3 -23.2 -9.4 32.1
C4 -92.9 -59.8 -58.7
C5 -3.5 -47.4 -193.6
N6 102.7 4.0 -206.0
C7 177.2 60.6 -83.3
C8 100.3 44.5 46.0
H9 -119.9 -116.1 199.8
H10 -203.1 51.6 159.1
H11 -192.1 -101.8 -96.5
H12 -56.0 -85.0 -277.2
H13 269.4 57.5 -105.2
H14 132.4 98.7 106.7

Forces:
F1 -3.879 -1.605 -3.734
C2 7.147 -0.692 0.704
C3 -4.768 3.031 15.785
C4 -0.497 -3.959 -17.205
C5 -13.490 -4.801 5.617
N6 14.272 6.928 2.679
C7 -18.363 -6.105 2.742
C8 1.069 -8.505 -24.241
H9 -0.945 2.104 0.104
H10 0.057 -0.048 0.851
H11 2.015 1.114 3.295
H12 -0.645 -0.672 -1.946
H13 10.968 1.505 -1.521
H14 7.060 11.702 16.868

CC(=O)Oc1cc(-c2ccccc2)n[nH]1

Energy above the relaxed shape: 1455 zJ

Positions:
C1 -365.1 -393.8 53.3
C2 -200.4 -332.0 78.1
O3 -102.8 -411.2 92.5
O4 -227.5 -199.0 43.7
C5 -92.5 -136.4 31.2
C6 -104.6 -5.8 -9.1
C7 38.9 22.1 -10.6
C8 130.4 147.5 -37.1
C9 43.1 252.8 -73.2
C10 122.2 379.6 -92.2
C11 251.1 397.5 -95.0
C12 319.6 277.4 -50.0
C13 254.4 171.0 -40.2
N14 120.7 -80.3 20.3
N15 40.4 -172.8 44.7
H16 -391.0 -388.6 -27.5
H17 -349.1 -491.9 94.9
H18 -409.3 -341.6 145.6
H19 -177.6 55.2 -40.0
H20 -55.3 263.9 -86.2
H21 43.8 476.7 -113.8
H22 315.1 485.7 -125.0
H23 423.6 293.2 -36.1
H24 311.9 67.0 2.1
H25 64.2 -286.0 73.1

Forces:
C1 13.896 -0.563 31.794
C2 -6.237 -6.521 -3.759
O3 -4.220 7.328 -0.317
O4 10.136 -4.245 2.284
C5 -4.790 2.534 -1.157
C6 11.449 -2.922 1.804
C7 6.392 3.892 -1.046
C8 -22.191 -0.758 -2.562
C9 12.705 5.041 0.981
C10 -14.398 3.474 -2.363
C11 7.421 -1.511 1.312
C12 5.109 13.293 -3.789
C13 9.988 -16.781 6.445
N14 0.510 4.766 -1.163
N15 -6.443 -15.213 3.973
H16 -8.439 2.612 -24.764
H17 -0.531 -1.118 -0.900
H18 -0.518 -0.507 -3.517
H19 -4.331 2.701 -1.094
H20 -5.735 -0.496 -0.191
H21 3.784 -4.095 0.562
H22 -2.250 -1.377 1.031
H23 1.327 -1.095 0.203
H24 -1.494 4.507 -2.064
H25 -1.136 7.058 -1.704

[SiH3]C#CCBr

Energy above the relaxed shape: 8 zJ

Positions:
Si1 -169.9 56.0 -142.8
C2 -36.8 3.5 -31.8
C3 54.9 -26.2 40.5
C4 162.0 -71.6 130.9
Br5 221.9 76.0 243.8
H6 -289.9 -15.0 -110.0
H7 -191.6 201.8 -125.0
H8 -128.4 29.8 -279.5
H9 129.3 -149.6 197.1
H10 248.2 -106.1 77.7

Forces:
Si1 0.687 1.274 0.143
C2 -0.589 0.352 -0.533
C3 1.811 -1.178 1.653
C4 -1.133 1.135 -0.649
Br5 0.028 -0.129 -0.012
H6 -1.069 -0.659 0.200
H7 0.011 -0.327 -0.057
H8 0.043 -0.152 -0.590
H9 -0.434 -0.273 0.399
H10 0.642 -0.043 -0.553

O=C(CBr)/N=C/c1ccc(C(F)(F)F)cc1

Energy above the relaxed shape: 181 zJ

Positions:
O1 386.9 -188.5 0.1
C2 283.6 -227.4 -48.9
C3 268.9 -365.6 -106.7
Br4 134.4 -463.0 -6.1
N5 165.2 -138.4 -52.8
C6 132.7 -79.5 37.2
C7 20.9 14.9 32.2
C8 -53.2 32.8 -85.2
C9 -157.3 123.7 -87.7
C10 -187.8 197.5 26.8
C11 -301.0 295.7 19.9
F12 -415.8 235.5 -13.7
F13 -321.4 358.3 136.0
F14 -278.3 389.7 -72.8
C15 -115.2 180.6 143.7
C16 -10.7 88.6 146.0
H17 233.8 -361.8 -209.3
H18 362.1 -419.9 -97.5
H19 184.2 -90.2 132.9
H20 -27.9 -25.5 -172.4
H21 -215.1 138.0 -177.8
H22 -139.6 238.1 231.7
H23 46.6 74.4 236.7

Forces:
O1 -0.460 -0.206 -0.571
C2 -1.216 1.933 1.490
C3 -0.519 0.494 -0.160
Br4 0.031 0.097 -0.025
N5 9.206 -15.367 -20.958
C6 -6.128 11.516 18.840
C7 -0.848 1.049 0.502
C8 0.089 -0.016 0.258
C9 0.046 -0.010 0.037
C10 0.016 0.012 0.053
C11 0.051 -0.036 0.024
F12 -0.048 0.010 -0.005
F13 -0.001 -0.004 -0.033
F14 -0.021 0.036 -0.003
C15 -0.020 -0.018 -0.014
C16 -0.071 0.010 -0.172
H17 -0.010 -0.040 -0.027
H18 -0.003 0.136 0.008
H19 -0.078 0.414 0.849
H20 0.023 -0.024 -0.047
H21 -0.038 0.018 -0.037
H22 -0.017 0.009 -0.005
H23 0.018 -0.012 -0.006

CN(/C=C\c1ccc(C#N)cc1)CC1CC1

Energy above the relaxed shape: 120 zJ

Positions:
C1 145.3 -43.5 30.0
N2 133.6 97.3 17.4
C3 83.4 165.2 -85.8
C4 10.4 112.7 -189.5
C5 -57.0 -13.4 -202.4
C6 -56.5 -83.8 -329.6
C7 -129.2 -202.6 -344.9
C8 -197.2 -256.2 -230.4
C9 -267.1 -379.1 -249.2
N10 -323.4 -479.1 -264.5
C11 -199.3 -190.3 -113.0
C12 -127.5 -75.5 -94.0
C13 159.3 177.2 145.3
C14 49.7 173.5 247.4
C15 77.2 197.9 385.8
C16 38.9 60.6 340.4
H17 237.6 -64.9 86.9
H18 164.0 -85.8 -72.3
H19 62.3 -98.1 80.4
H20 109.4 265.8 -88.5
H21 -0.4 180.8 -278.5
H22 -9.7 -41.6 -413.9
H23 -126.0 -254.0 -440.0
H24 -252.7 -235.5 -26.4
H25 -132.2 -21.9 -4.7
H26 177.1 282.0 112.8
H27 252.8 143.1 188.7
H28 -49.6 209.8 208.0
H29 5.8 250.4 447.3
H30 182.4 210.9 411.5
H31 118.0 -14.7 336.8
H32 -54.8 20.0 374.1

Forces:
C1 1.290 -2.220 -1.122
N2 1.035 2.118 5.655
C3 -2.494 -3.364 -2.592
C4 0.698 3.163 -1.379
C5 -0.723 -3.509 -0.726
C6 -2.560 -0.515 3.285
C7 0.884 1.112 2.062
C8 0.600 -0.977 -5.271
C9 -0.245 -0.204 0.306
N10 -0.107 -0.232 -0.069
C11 -0.799 -0.776 4.379
C12 1.480 1.932 -3.800
C13 0.149 0.297 -2.776
C14 -3.910 0.681 -5.205
C15 1.681 0.533 3.221
C16 1.114 -2.364 1.160
H17 -0.628 0.190 -0.089
H18 -0.765 0.338 1.463
H19 0.520 0.754 -0.775
H20 0.644 2.633 -0.101
H21 0.264 -1.191 1.609
H22 1.060 0.789 -1.199
H23 -0.366 -0.194 0.232
H24 0.542 0.699 -1.295
H25 -0.168 0.930 2.199
H26 -0.275 -0.937 0.234
H27 0.230 -0.470 0.169
H28 1.973 -0.394 0.625
H29 0.186 0.239 -0.108
H30 -0.556 0.190 0.237
H31 -0.324 0.506 0.058
H32 -0.430 0.245 -0.386

C[Si](C)(C)c1nccc(-c2ccc(Cl)cc2)n1

Energy above the relaxed shape: 835 zJ

Positions:
C1 151.5 272.7 -184.8
Si2 46.9 117.0 -255.7
C3 -130.5 149.3 -267.5
C4 131.0 77.3 -401.1
C5 73.9 -9.9 -124.5
N6 166.2 -95.8 -146.7
C7 203.2 -177.8 -54.4
C8 122.5 -209.9 74.3
C9 42.7 -106.2 75.3
C10 -43.3 -103.7 211.2
C11 -164.4 -33.0 204.3
C12 -250.8 -26.9 315.8
C13 -198.4 -85.7 446.5
Cl14 -301.7 -66.3 580.1
C15 -83.1 -156.5 444.4
C16 3.9 -157.9 326.8
N17 5.9 -22.4 -16.1
H18 104.7 359.7 -241.1
H19 243.5 273.0 -164.8
H20 88.1 297.9 -83.4
H21 -190.7 56.6 -304.1
H22 -164.8 180.1 -162.5
H23 -165.9 229.9 -322.9
H24 110.6 143.0 -480.6
H25 80.6 -8.3 -434.1
H26 240.5 53.2 -387.5
H27 280.0 -259.0 -64.4
H28 143.5 -286.4 144.0
H29 -210.1 4.6 117.9
H30 -357.5 14.6 313.1
H31 -39.5 -193.5 538.3
H32 79.4 -216.8 335.7

Forces:
C1 -19.622 1.126 0.483
Si2 2.291 5.133 4.754
C3 -3.322 -2.634 2.807
C4 3.805 -2.247 -2.135
C5 -3.189 0.307 -0.744
N6 7.765 -2.638 -2.773
C7 -0.879 -8.672 5.554
C8 7.639 2.163 -9.715
C9 -8.378 -0.645 10.352
C10 1.477 2.584 -4.642
C11 -3.203 -1.019 4.748
C12 1.742 -1.502 2.958
C13 -3.243 2.320 -6.269
Cl14 -0.127 -0.240 1.132
C15 3.717 0.596 0.012
C16 -10.776 4.062 2.277
N17 -2.942 4.729 1.301
H18 2.311 -1.181 0.133
H19 11.690 0.011 1.779
H20 2.801 -1.258 -2.795
H21 1.673 2.338 1.439
H22 0.530 -1.520 -1.833
H23 -0.294 2.275 -2.300
H24 0.362 2.129 -1.378
H25 -0.591 -3.190 -1.209
H26 -2.115 0.638 -0.403
H27 -0.263 2.167 -1.539
H28 0.284 -0.552 0.746
H29 0.430 0.696 -2.382
H30 3.038 -0.808 0.040
H31 -0.712 -0.125 -0.736
H32 8.101 -5.048 0.336

C=C(C)[C@H]1C(=O)NC(=O)[C@@H]1C

Energy above the relaxed shape: 248 zJ

Positions:
C1 -92.3 -23.3 240.6
C2 -13.0 -60.7 142.9
C3 47.4 -193.7 127.0
C4 29.2 48.6 39.9
C5 167.6 48.1 2.6
O6 258.0 48.2 76.7
N7 185.6 70.5 -132.3
C8 68.7 64.3 -204.3
O9 63.5 72.4 -323.3
C10 -40.1 22.5 -107.1
C11 -165.7 106.8 -120.0
H12 -123.9 -101.0 309.9
H13 -141.9 68.3 247.2
H14 2.4 -261.1 199.3
H15 28.6 -232.0 28.1
H16 147.6 -190.2 137.8
H17 -11.0 138.7 66.3
H18 274.3 83.9 -182.0
H19 -65.5 -78.3 -124.5
H20 -156.8 206.0 -115.5
H21 -203.1 81.4 -235.6
H22 -252.3 68.8 -58.7

Forces:
C1 -1.197 -3.196 1.396
C2 2.124 3.671 -2.596
C3 -4.941 -0.826 -0.082
C4 -4.782 -7.731 -3.622
C5 1.115 2.798 -2.123
O6 5.053 -1.000 4.349
N7 -0.314 0.143 -1.821
C8 0.449 -1.986 1.027
O9 -0.684 0.765 -1.726
C10 0.030 4.051 3.266
C11 -4.315 -8.879 -5.954
H12 -0.037 0.398 0.203
H13 -0.442 2.243 0.142
H14 0.263 -0.305 -0.016
H15 -0.325 -0.418 -0.740
H16 5.354 0.145 0.898
H17 -0.566 4.069 1.616
H18 -0.770 -0.207 1.231
H19 -0.065 -1.999 -0.146
H20 1.047 6.077 0.742
H21 1.175 1.456 4.457
H22 1.825 0.729 -0.498